## Conformers of CC(=O)ON(C(N)=O)C(=O)O (calculated, gas phase, atoms numbered as in the SMILES, hydrogens last, ±0.4 kJ/mol)

conformer: shape, energy above the lowest (kJ/mol)
- 1: C1-C2-O4-N5 -166°; C2-O4-N5-C6 -95°; O4-N5-C6-N7 -5°; N5-C6-N7-H15 -11°; O4-N5-C9-O10 4°; hydrogen bond O11-H···O8 1.66 Å, 0.0
- 2: C1-C2-O4-N5 172°; C2-O4-N5-C6 -78°; O4-N5-C6-N7 -179°; N5-C6-N7-H15 -14°; O4-N5-C9-O10 -176°; hydrogen bond N7-H···O10 1.92 Å, 4.5
- 3: C1-C2-O4-N5 -3°; C2-O4-N5-C6 -115°; O4-N5-C6-N7 11°; N5-C6-N7-H15 -17°; O4-N5-C9-O10 -15°; hydrogen bond O11-H···O8 1.65 Å, 10.8
- 4: C1-C2-O4-N5 -164°; C2-O4-N5-C6 70°; O4-N5-C6-N7 180°; N5-C6-N7-H15 173°; O4-N5-C9-O10 175°; hydrogen bond N7-H···O10 1.92 Å, 14.2